Geometry, calculated (gas phase, Å, at the energy minimum):

22
C6H10N2O3S
H -3.0192 -1.2506 -0.3590
C -2.0265 -1.1619 -0.7897
H -2.0855 -1.1331 -1.8758
H 1.0052 0.4470 -2.0980
C -1.1482 -2.3379 -0.3700
H -0.2319 -2.3396 -0.9552
C 1.7279 0.5973 1.5289
S 1.6621 1.8958 0.3404
N -0.4874 -2.1666 2.1563
O 1.8429 3.1468 1.0105
H -0.0607 2.6807 -0.9616
O 2.5044 1.5456 -0.7682
C -0.0257 1.8659 -0.2384
O -1.5376 0.0838 -0.2976
C -0.7939 -2.2672 1.0461
C -0.4165 0.5607 -0.8799
H -0.6728 2.1021 0.6019
H 2.7410 0.6163 1.9241
H -1.6823 -3.2682 -0.5606
H 1.0077 0.7924 2.3182
H 1.5288 -0.3534 1.0434
N 0.1682 -0.0558 -1.8159
SMILES: CS(=O)(=O)CC(=N)OCCC#N

20
C4H10N2O3S
H 0.5569 3.2657 -0.4828
O -0.2276 1.4223 -0.4975
O 0.0261 -2.8743 0.3740
H -1.0035 -0.4755 2.7162
C -1.2311 -0.6716 -0.2317
N 1.3048 2.3225 -2.1580
H 1.6577 1.4237 -2.4513
O -2.2634 -2.5176 1.2650
C 0.0227 0.1053 -0.5607
H -0.1338 -1.9931 3.0722
C 0.9094 2.2908 -0.8013
C -0.2907 -1.2042 2.3404
H 1.1495 -1.3756 -0.8200
N 1.1626 -0.3603 -0.8617
H 0.6550 -0.7429 2.0698
H -1.6239 -1.1721 -1.1172
H 0.5604 2.6205 -2.7693
S -0.9732 -2.0023 0.9230
H 1.7406 1.9581 -0.1867
H -1.9982 -0.0195 0.1776
SMILES: CS(=O)(=O)CC(=N)OCN

29
C11H12N2O3S
O 1.0112 0.4986 -0.7163
C 3.2691 2.4001 1.8933
O 1.1091 2.2259 3.3274
C 0.9979 -0.9022 -1.0525
N 0.6834 -0.0979 1.4724
H 3.3080 1.3148 1.8557
H 3.8324 2.7709 2.7464
H -0.3006 2.6131 0.9136
C 0.7285 2.2917 0.7476
C -1.1611 -1.0398 -2.3147
C -2.4619 -1.4926 -2.4700
H -3.0494 -1.2069 -3.3300
C -3.0152 -2.3352 -1.5032
H -0.3888 -2.5189 0.6295
H -0.7258 -0.3909 -3.0628
O 1.5471 4.3401 2.1013
H -2.7078 -3.3659 0.3538
C -0.9683 -2.2511 -0.2419
C -0.4062 -1.4136 -1.2025
H 1.1176 2.7996 -0.1314
C -4.3602 -2.8101 -1.6588
H 1.5287 -0.9496 -1.9996
S 1.6040 2.9126 2.1683
H 3.6336 2.8507 0.9746
N -5.4464 -3.1910 -1.7869
C 0.7986 0.7929 0.5833
H 0.5516 0.3321 2.3842
C -2.2674 -2.7171 -0.3889
H 1.5384 -1.4604 -0.2920
SMILES: CS(=O)(=O)CC(=N)OCc1ccc(C#N)cc1

21
C5H9F2NO3S
F -3.4561 -0.9400 1.7245
C -0.4572 0.9011 0.7689
O 1.3125 -0.4867 -3.1835
S 0.9713 -0.5327 -1.7915
H 0.6046 0.5130 2.2638
C -2.1890 -0.7783 1.2669
H -2.5493 1.2816 0.8854
C 0.5568 1.1779 -1.3281
H 2.6717 -1.9527 -1.1654
O -0.6034 1.2243 -0.5395
C -1.8009 0.6793 1.3946
N 0.6889 0.7677 1.2860
H 3.2298 -0.2585 -1.2045
H 1.4152 1.6287 -0.8335
O -0.0933 -1.3725 -1.3237
F -1.3791 -1.5277 2.0619
H -2.1223 -1.1667 0.2531
H 0.3248 1.6705 -2.2670
C 2.4335 -0.9276 -0.8908
H -1.7840 0.9326 2.4526
H 2.2256 -0.8334 0.1697
SMILES: CS(=O)(=O)COC(=N)CC(F)F

23
C5H12N2O3S
O -1.6244 0.2646 -3.1620
H 1.8336 0.1546 2.3998
S -1.1328 -0.1747 -1.8875
C 0.1836 1.4989 2.0851
C 1.2191 0.0100 0.3823
N -0.8356 0.4968 2.3792
H -0.7652 -2.3315 -2.7425
C 1.4701 0.8165 1.6163
C -1.2406 -1.9334 -1.8501
H 1.1959 -0.7046 -2.0943
O -1.7002 0.3438 -0.6748
H -1.5605 0.9036 2.9537
C 0.6465 0.2121 -1.8846
O 1.0588 0.8240 -0.6948
H 0.4090 2.0466 2.9991
H -2.3056 -2.1544 -1.8611
N 1.0978 -1.2444 0.2575
H 2.2280 1.5694 1.3988
H -0.1278 2.2250 1.3288
H -1.2843 0.2122 1.5158
H 0.7636 0.9446 -2.6773
H 1.2307 -1.6893 1.1587
H -0.7597 -2.2903 -0.9460
SMILES: CS(=O)(=O)COC(=N)CCN

18
C4H8ClNO3S
N 1.1306 1.2238 -0.2248
H 0.3611 0.2997 1.7878
O 0.7595 -0.9970 0.2108
S -1.7499 -0.5321 1.0628
C 2.0762 -0.6180 -1.6436
Cl 2.8063 0.5875 -2.7101
C 1.3001 0.0096 -0.5153
O -2.3154 -0.4236 2.3758
O -2.1221 -1.6029 0.1893
H 0.1034 -1.4578 2.0678
H 1.4100 -1.2412 -2.2333
C 0.0209 -0.6389 1.3572
H -1.5432 0.9538 -0.7564
H -3.0988 1.0679 0.1208
C -2.0179 0.9911 0.2181
H 2.8685 -1.2394 -1.2365
H -1.6208 1.8063 0.8143
H 1.6315 1.8112 -0.8848
SMILES: CS(=O)(=O)COC(=N)CCl